## Bond strengths (computed, isolated molecules, 298.15 K, ±0.5 kcal/mol)

### CC(Cl)OS(C)(=O)=O

bond: radicals formed | bond dissociation enthalpy (kcal/mol)
C-S: CC(Cl)O[S](=O)=O + methyl radical, [CH3] | 79.5
O-S: CC([O])Cl + C[S](=O)=O | 79.6
C-Cl: C[CH]OS(C)(=O)=O + chlorine atom, [Cl] | 84.2
C-O: C[CH]Cl + CS([O])(=O)=O | 87.1
C-C: methyl radical, [CH3] + CS(=O)(=O)O[CH]Cl | 94.8
C-H: C[C](Cl)OS(C)(=O)=O + hydrogen atom, [H] | 99.1
C-H: [CH2]C(Cl)OS(C)(=O)=O + hydrogen atom, [H] | 103.2
C-H: [CH2]S(=O)(=O)OC(C)Cl + hydrogen atom, [H] | 104.8

### CC(N)OS(C)(=O)=O

C-S: CC(N)O[S](=O)=O + methyl radical, [CH3] | 78.5
O-S: CC(N)[O] + C[S](=O)=O | 83.9
C-O: C[CH]N + CS([O])(=O)=O | 90.0
C-C: methyl radical, [CH3] + CS(=O)(=O)O[CH]N | 92.7
C-N: C[CH]OS(C)(=O)=O + amino radical, [NH2] | 93.2
C-H: C[C](N)OS(C)(=O)=O + hydrogen atom, [H] | 97.3
C-H: [CH2]C(N)OS(C)(=O)=O + hydrogen atom, [H] | 104.5
N-H: CC([NH])OS(C)(=O)=O + hydrogen atom, [H] | 105.3
C-H: [CH2]S(=O)(=O)OC(C)N + hydrogen atom, [H] | 105.3

### CCCCOS(C)(=O)=O

C-S: CCCCO[S](=O)=O + methyl radical, [CH3] | 78.2
O-S: CCCC[O] + C[S](=O)=O | 81.6
C-O: [CH2]CCC + CS([O])(=O)=O | 88.6
C-C: methyl radical, [CH3] + [CH2]CCOS(C)(=O)=O | 89.9
C-C: ethyl radical, [CH2]C + [CH2]COS(C)(=O)=O | 90.2
C-C: [CH2]CC + [CH2]OS(C)(=O)=O | 90.8
C-H: C[CH]CCOS(C)(=O)=O + hydrogen atom, [H] | 99.2
C-H: CCC[CH]OS(C)(=O)=O + hydrogen atom, [H] | 99.8
C-H: CC[CH]COS(C)(=O)=O + hydrogen atom, [H] | 99.8
C-H: [CH2]CCCOS(C)(=O)=O + hydrogen atom, [H] | 101.8
C-H: [CH2]S(=O)(=O)OCCCC + hydrogen atom, [H] | 105.2

### COC(C)OS(C)(=O)=O

C-S: COC(C)O[S](=O)=O + methyl radical, [CH3] | 79.0
O-S: COC(C)[O] + C[S](=O)=O | 80.5
C-O: methyl radical, [CH3] + CC([O])OS(C)(=O)=O | 83.6
C-O: C[CH]OC + CS([O])(=O)=O | 91.3
C-O: methoxy radical, C[O] + C[CH]OS(C)(=O)=O | 91.9
C-C: CO[CH]OS(C)(=O)=O + methyl radical, [CH3] | 93.2
C-H: CO[C](C)OS(C)(=O)=O + hydrogen atom, [H] | 98.1
C-H: [CH2]OC(C)OS(C)(=O)=O + hydrogen atom, [H] | 98.2
C-H: [CH2]C(OC)OS(C)(=O)=O + hydrogen atom, [H] | 104.1
C-H: [CH2]S(=O)(=O)OC(C)OC + hydrogen atom, [H] | 105.3

### CS(=O)(=O)OCCBr

C-Br: [CH2]COS(C)(=O)=O + bromine atom, [Br] | 70.6
C-S: methyl radical, [CH3] + O=[S](=O)OCCBr | 78.4
O-S: C[S](=O)=O + [O]CCBr | 80.4
C-O: CS([O])(=O)=O + [CH2]CBr | 84.5
C-C: [CH2]OS(C)(=O)=O + [CH2]Br | 89.3
C-H: CS(=O)(=O)O[CH]CBr + hydrogen atom, [H] | 94.2
C-H: CS(=O)(=O)OC[CH]Br + hydrogen atom, [H] | 99.3
C-H: [CH2]S(=O)(=O)OCCBr + hydrogen atom, [H] | 105.4

### CS(=O)(=O)OCCCN

C-S: methyl radical, [CH3] + NCCCO[S](=O)=O | 78.8
O-S: C[S](=O)=O + NCCC[O] | 82.3
C-C: [CH2]COS(C)(=O)=O + [CH2]N | 85.0
C-N: [CH2]CCOS(C)(=O)=O + amino radical, [NH2] | 87.3
C-O: CS([O])(=O)=O + [CH2]CCN | 90.1
C-H: CS(=O)(=O)OCC[CH]N + hydrogen atom, [H] | 92.4
C-C: [CH2]OS(C)(=O)=O + [CH2]CN | 92.6
C-H: CS(=O)(=O)O[CH]CCN + hydrogen atom, [H] | 98.8
C-H: CS(=O)(=O)OC[CH]CN + hydrogen atom, [H] | 100.2
N-H: CS(=O)(=O)OCCC[NH] + hydrogen atom, [H] | 101.3
C-H: [CH2]S(=O)(=O)OCCCN + hydrogen atom, [H] | 104.3

### CS(=O)(=O)OCCS

C-S: [CH2]COS(C)(=O)=O + sulfanyl radical, [SH] | 76.1
C-S: methyl radical, [CH3] + O=[S](=O)OCCS | 78.3
O-S: C[S](=O)=O + [O]CCS | 81.5
C-C: [CH2]OS(C)(=O)=O + [CH2]S | 84.8
C-O: CS([O])(=O)=O + [CH2]CS | 87.6
S-H: CS(=O)(=O)OCC[S] + hydrogen atom, [H] | 87.9
C-H: CS(=O)(=O)OC[CH]S + hydrogen atom, [H] | 95.1
C-H: CS(=O)(=O)O[CH]CS + hydrogen atom, [H] | 97.8
C-H: [CH2]S(=O)(=O)OCCS + hydrogen atom, [H] | 105.2

### CSC(C)OS(C)(=O)=O

C-S: C[S] + C[CH]OS(C)(=O)=O | 72.3
C-S: methyl radical, [CH3] + CC([S])OS(C)(=O)=O | 74.7
O-S: CSC(C)[O] + C[S](=O)=O | 77.6
C-S: CSC(C)O[S](=O)=O + methyl radical, [CH3] | 78.7
C-O: C[CH]SC + CS([O])(=O)=O | 82.8
C-C: CS[CH]OS(C)(=O)=O + methyl radical, [CH3] | 88.2
C-H: CS[C](C)OS(C)(=O)=O + hydrogen atom, [H] | 94.7
C-H: [CH2]SC(C)OS(C)(=O)=O + hydrogen atom, [H] | 95.2
C-H: [CH2]C(OS(C)(=O)=O)SC + hydrogen atom, [H] | 103.5
C-H: [CH2]S(=O)(=O)OC(C)SC + hydrogen atom, [H] | 105.2